Geometry, computed (gas phase, Å, at the energy minimum):

9
C5H3Cl
C 0.4418 0.2982 -0.2382
H -2.9353 -2.7209 1.4967
Cl 1.1030 2.8985 -0.2709
H 1.4586 1.1920 -1.8429
H 2.4289 0.9638 -0.3775
C -2.1924 -2.0661 1.1146
C -0.3965 -0.4598 0.1933
C -1.3495 -1.3151 0.6821
C 1.4416 1.2095 -0.7573
SMILES: C#CC#CCCl

20
C8H6ClN3O2
C 1.3095 0.0029 -0.6552
H -0.0291 -0.3871 -2.9818
C 0.8095 1.4465 1.3897
O 2.0930 0.0365 -1.5798
H -2.4284 -1.9579 0.8995
C -0.0470 -0.5989 -0.8411
H -1.5039 3.2441 0.9512
C -1.8815 -1.5904 0.0430
Cl -3.9650 -2.4110 -1.4506
H 0.9962 1.6979 2.4304
N -1.7800 -1.2794 -2.3255
C 1.6793 0.4973 0.7107
N -0.6987 -1.0296 0.2441
H 3.4686 -0.6118 0.7360
N -0.1383 2.0008 0.7362
C -0.5791 -0.7318 -2.1184
H 3.1201 0.4039 2.2485
C -2.4100 -1.6981 -1.2466
C 2.8217 0.0729 1.2637
O -0.8369 2.8935 1.5459
SMILES: C=C(/C=N/O)C(=O)c1cnc(Cl)cn1

20
C8H6ClN3O2
C -0.4067 -1.2821 -0.0625
O -0.8206 -2.2653 -0.6373
N 2.3884 -0.2426 0.8948
Cl -1.2929 4.0191 -2.3852
N -1.1545 1.4151 -2.5419
C 0.2264 -1.3659 1.2941
C -0.7106 2.3252 -0.3765
N -0.4971 1.1326 0.1625
H -1.2382 -2.7314 1.9393
O 2.1591 -0.6288 -0.4318
H -0.6284 3.1971 0.2564
C 1.4281 -0.6050 1.6570
C -0.9477 0.2169 -1.9915
C -1.0335 2.4470 -1.7292
C -0.6144 0.0777 -0.6483
C -0.3629 -2.1548 2.2006
H 1.5785 -0.3526 2.6985
H 0.0236 -2.2349 3.2071
H 2.9478 -0.3153 -0.8800
H -1.0444 -0.6520 -2.6259
SMILES: C=C(/C=N\O)C(=O)c1cnc(Cl)cn1

24
C10H10N2O2
H -3.1545 -1.4026 1.1549
C -1.0858 -2.5405 -0.3473
H 1.2664 2.7294 0.2902
H -2.5909 -3.3263 0.8208
O 2.8093 0.8331 -1.3127
C -1.3418 1.4606 1.2731
H -3.2333 0.8524 2.0722
C -1.2265 -1.1790 0.2210
N -2.0123 -3.4680 0.0161
H 4.3799 1.9901 -1.8096
H 2.8376 2.8710 -1.6728
H -1.4001 2.4606 1.6804
H 1.1923 -1.2249 -1.2244
H -1.8361 -4.4103 -0.2811
C -2.3157 -0.7436 0.9783
H 3.6942 2.3407 -0.2031
C -2.3707 0.5525 1.4949
C -0.2084 -0.2512 -0.0055
C 3.4640 2.0911 -1.2390
N 0.9559 -0.3920 -0.7107
C 0.9604 1.7211 0.0803
C 1.6422 0.7903 -0.6595
O -0.1835 -2.8212 -1.1280
C -0.2427 1.0666 0.5114
SMILES: COc1cc2cccc(C(N)=O)c2[nH]1